Calculated bond lengths and angles of O=C1CCCC[C@@H]1S (gas phase, atoms numbered as in the SMILES, hydrogens last)

bond: length (Å)
- O1=C2: 1.210
- C2-C3: 1.510
- C3-C4: 1.532
- C4-C5: 1.523
- C5-C6: 1.524
- C6-C7: 1.536
- C7-S8: 1.809
- C7-C2: 1.523
- C3-H9: 1.094
- C3-H10: 1.087
- C4-H11: 1.093
- C4-H12: 1.090
- C5-H13: 1.094
- C5-H14: 1.090
- C6-H15: 1.090
- C6-H16: 1.092
- C7-H17: 1.094
- S8-H18: 1.340

angle: value (degrees)
- O1-C2-C3: 122.4
- O1-C2-C7: 123.7
- C3-C2-C7: 113.8
- C2-C3-C4: 110.8
- C3-C4-C5: 111.0
- C4-C5-C6: 110.9
- C5-C6-C7: 111.3
- C6-C7-S8: 112.1
- C6-C7-C2: 109.0
- S8-C7-C2: 113.1